## Enthalpies of isomers of C7H16N2O2, computed (gas phase, 298.15 K, from a machine-learned potential, ±0.9 kJ/mol)

{"isomer": "CO[C@@H]1CC[C@@](O)(NN)CC1", "delta_h_relative_to_the_lowest_isomer_listed_kj_per_mol": 2}
{"isomer": "CO[C@@H]1CC[C@](O)(NN)CC1", "delta_h_relative_to_the_lowest_isomer_listed_kj_per_mol": 0}